Proton affinities of O=CC=Cc1ccco1, computed (gas phase, 298.15 K, ±2 kJ/mol)

{"ion_formed": "[OH+]=CC=Cc1ccco1", "atom": "O", "proton_affinity_kj_per_mol": 882.9}